Enthalpies of homolysis of C1CNC2SCSC2C1 (calculated, isolated molecules, 298.15 K, ±0.02 eV)

bond: radicals formed, enthalpy of homolysis (eV)
- C-H: [CH]1CNC2SCSC2C1 + [H] (hydrogen atom), 4.336
- C-H: [CH]1CCNC2SCSC12 + [H] (hydrogen atom), 4.225
- N-H: C1C[N]C2SCSC2C1 + [H] (hydrogen atom), 4.201
- C-H: [CH]1CCC2SCSC2N1 + [H] (hydrogen atom), 4.003
- C-H: C1CNC2SCS[C]2C1 + [H] (hydrogen atom), 3.981
- C-H: C1CN[C]2SCSC2C1 + [H] (hydrogen atom), 3.828
- C-H: [CH]1SC2CCCNC2S1 + [H] (hydrogen atom), 3.818